**Computed conformers (isolated molecules, atoms numbered as in the SMILES, hydrogens last, machine-learned potential, ±0.1 kcal/mol)**

[SiH3]CSCCCl

| conformer | shape | ΔE (kcal/mol) |
| --- | --- | --- |
| 1 | Si1-C2-S3-C4 175°; C2-S3-C4-C5 75°; S3-C4-C5-Cl6 -180° | 0.00 |
| 2 | Si1-C2-S3-C4 82°; C2-S3-C4-C5 82°; S3-C4-C5-Cl6 -179° | 0.44 |
| 3 | Si1-C2-S3-C4 -180°; C2-S3-C4-C5 -180°; S3-C4-C5-Cl6 180° | 1.08 |
| 4 | Si1-C2-S3-C4 166°; C2-S3-C4-C5 90°; S3-C4-C5-Cl6 -69° | 1.31 |
| 5 | Si1-C2-S3-C4 171°; C2-S3-C4-C5 64°; S3-C4-C5-Cl6 64° | 1.45 |

[SiH3]CSCS

| conformer | shape | ΔE (kcal/mol) |
| --- | --- | --- |
| 1 | Si1-C2-S3-C4 -174°; C2-S3-C4-S5 63°; S3-C4-S5-H13 60° | 0.00 |
| 2 | Si1-C2-S3-C4 -80°; C2-S3-C4-S5 -63°; S3-C4-S5-H13 -57° | 0.22 |
| 3 | Si1-C2-S3-C4 180°; C2-S3-C4-S5 -70°; S3-C4-S5-H13 160° | 1.40 |
| 4 | Si1-C2-S3-C4 -80°; C2-S3-C4-S5 -71°; S3-C4-S5-H13 159° | 1.50 |
| 5 | Si1-C2-S3-C4 -177°; C2-S3-C4-S5 179°; S3-C4-S5-H13 -65° | 1.58 |

c1ccc(CCSCCc2ccccc2)cc1

| conformer | shape | ΔE (kcal/mol) |
| --- | --- | --- |
| 1 | C3-C4-C5-C6 -103°; C4-C5-C6-S7 67°; C5-C6-S7-C8 -87°; C6-S7-C8-C9 -88°; S7-C8-C9-C10 66° | 0.00 |
| 2 | C3-C4-C5-C6 76°; C4-C5-C6-S7 66°; C5-C6-S7-C8 -89°; C6-S7-C8-C9 -71°; S7-C8-C9-C10 -178° | 0.70 |
| 3 | C3-C4-C5-C6 77°; C4-C5-C6-S7 66°; C5-C6-S7-C8 180°; C6-S7-C8-C9 92°; S7-C8-C9-C10 -64° | 0.96 |
| 4 | C3-C4-C5-C6 79°; C4-C5-C6-S7 64°; C5-C6-S7-C8 75°; C6-S7-C8-C9 -157°; S7-C8-C9-C10 70° | 1.20 |
| 5 | C3-C4-C5-C6 -84°; C4-C5-C6-S7 -178°; C5-C6-S7-C8 -60°; C6-S7-C8-C9 -62°; S7-C8-C9-C10 -179° | 1.65 |

c1ccc(CCSCc2ccccc2)cc1

| conformer | shape | ΔE (kcal/mol) |
| --- | --- | --- |
| 1 | C3-C4-C5-C6 -80°; C4-C5-C6-S7 -64°; C5-C6-S7-C8 92°; C6-S7-C8-C9 59°; S7-C8-C9-C10 -121° | 0.00 |
| 2 | C3-C4-C5-C6 -79°; C4-C5-C6-S7 -66°; C5-C6-S7-C8 90°; C6-S7-C8-C9 56°; S7-C8-C9-C10 53° | 0.04 |
| 3 | C3-C4-C5-C6 75°; C4-C5-C6-S7 -178°; C5-C6-S7-C8 66°; C6-S7-C8-C9 51°; S7-C8-C9-C10 -120° | 0.40 |
| 4 | C3-C4-C5-C6 98°; C4-C5-C6-S7 178°; C5-C6-S7-C8 -64°; C6-S7-C8-C9 -50°; S7-C8-C9-C10 -56° | 0.42 |

c1ccc(CSCC2CC2)cc1

| conformer | shape | ΔE (kcal/mol) |
| --- | --- | --- |
| 1 | C3-C4-C5-S6 139°; C4-C5-S6-C7 -60°; C5-S6-C7-C8 -69°; S6-C7-C8-C9 163° | 0.00 |
| 2 | C3-C4-C5-S6 114°; C4-C5-S6-C7 -57°; C5-S6-C7-C8 -66°; S6-C7-C8-C9 -80° | 0.41 |
| 3 | C3-C4-C5-S6 60°; C4-C5-S6-C7 54°; C5-S6-C7-C8 62°; S6-C7-C8-C9 147° | 0.41 |
| 4 | C3-C4-C5-S6 69°; C4-C5-S6-C7 61°; C5-S6-C7-C8 176°; S6-C7-C8-C9 150° | 0.58 |
| 5 | C3-C4-C5-S6 68°; C4-C5-S6-C7 60°; C5-S6-C7-C8 -176°; S6-C7-C8-C9 -83° | 0.80 |

c1ccc(OCSCC2CC2)cc1

| conformer | shape | ΔE (kcal/mol) |
| --- | --- | --- |
| 1 | C3-C4-O5-C6 1°; C4-O5-C6-S7 -76°; O5-C6-S7-C8 -59°; C6-S7-C8-C9 -61°; S7-C8-C9-C10 93° | 0.00 |
| 2 | C3-C4-O5-C6 8°; C4-O5-C6-S7 173°; O5-C6-S7-C8 -63°; C6-S7-C8-C9 -59°; S7-C8-C9-C10 163° | 0.70 |
| 3 | C3-C4-O5-C6 -178°; C4-O5-C6-S7 74°; O5-C6-S7-C8 65°; C6-S7-C8-C9 177°; S7-C8-C9-C10 81° | 0.95 |
| 4 | C3-C4-O5-C6 1°; C4-O5-C6-S7 76°; O5-C6-S7-C8 68°; C6-S7-C8-C9 -172°; S7-C8-C9-C10 -150° | 1.09 |
| 5 | C3-C4-O5-C6 178°; C4-O5-C6-S7 -74°; O5-C6-S7-C8 -61°; C6-S7-C8-C9 -70°; S7-C8-C9-C10 -149° | 1.11 |